A molecule relaxed and distorted, calculated positions (Å). Atoms in the order of the SMILES, hydrogens last

CC(C)(C)C[C@@H](CO)CCl:

Relaxed:
27
positions
C 1.377 -1.710 -0.420
C -0.084 -1.264 -0.454
C -0.971 -2.458 -0.108
C -0.435 -0.778 -1.859
C -0.333 -0.174 0.601
C 0.388 1.167 0.382
C -0.532 2.215 -0.241
O -1.561 2.627 0.649
C 0.928 1.625 1.724
Cl 1.705 3.242 1.651
H 1.546 -2.515 -1.138
H 2.058 -0.897 -0.672
H 1.646 -2.082 0.570
H -0.745 -2.833 0.892
H -2.025 -2.180 -0.136
H -0.816 -3.273 -0.816
H -1.475 -0.454 -1.913
H 0.200 0.052 -2.171
H -0.297 -1.586 -2.578
H -1.406 0.023 0.675
H -0.038 -0.595 1.568
H 1.235 1.037 -0.295
H -1.031 1.790 -1.109
H 0.052 3.075 -0.573
H -1.197 3.307 1.218
H 1.684 0.939 2.095
H 0.128 1.704 2.456

3.138 eV higher:
27
positions
C 1.386 -1.778 -0.417
C -0.058 -1.295 -0.464
C -0.989 -2.459 -0.196
C -0.337 -0.861 -1.809
C -0.274 -0.108 0.510
C 0.377 1.086 0.445
C -0.592 2.269 -0.257
O -1.472 2.590 0.626
C 0.993 1.614 1.832
Cl 1.777 3.105 1.664
H 1.570 -2.482 -1.159
H 2.085 -0.957 -0.641
H 1.643 -2.019 0.656
H -0.713 -2.745 0.883
H -1.982 -2.305 -0.017
H -0.860 -3.321 -0.890
H -1.371 -0.438 -1.827
H 0.117 0.138 -2.075
H -0.318 -1.627 -2.545
H -1.426 0.035 0.738
H 0.110 -0.519 1.559
H 1.261 1.081 -0.246
H -1.025 1.800 -1.038
H -0.095 3.099 -0.617
H -1.254 3.313 1.286
H 1.648 0.843 2.054
H 0.166 1.694 2.480